Reaction energies, calculated (gas phase, 298.15 K, ±0.03 eV):

{"reaction": "CC(=O)NC1CCC(=O)C(N(C)C)C1 + ClCl (chlorine) ⇌ CC(=O)NC1CCC(=O)C(Cl)(N(C)C)C1 + Cl (hydrogen chloride)", "type": "chlorination of a saturated carbon", "reaction_enthalpy_ev": -1.568, "gibbs_energy_of_reaction_ev": -1.510}
{"reaction": "CC(=O)NC1CCC(=O)C(N)C1 + O (water) ⇌ CC(=O)NC1CCC(O)(O)C(N)C1", "type": "hydration of the carbonyl group", "reaction_enthalpy_ev": -0.462, "gibbs_energy_of_reaction_ev": 0.081}
{"reaction": "CC(=O)NC1CCC(=O)C(OC(C)=O)C1 + O (water) ⇌ CC(=O)NC1CCC(O)(O)C(OC(C)=O)C1", "type": "hydration of the carbonyl group", "reaction_enthalpy_ev": -0.385, "gibbs_energy_of_reaction_ev": 0.120}
{"reaction": "CC(=O)NC1CCC(=O)C(S(C)(=O)=O)C1 + O (water) ⇌ CC(=O)O (acetic acid) + CS(=O)(=O)C1CC(N)CCC1=O", "type": "hydrolysis of the C(=O)-N bond", "reaction_enthalpy_ev": 0.179, "gibbs_energy_of_reaction_ev": 0.120}
{"reaction": "CC(=O)NC1CCC(=O)C(S)C1 + C#N (hydrogen cyanide) ⇌ CC(=O)NC1CCC(O)(C#N)C(S)C1", "type": "addition of hydrogen cyanide to the carbonyl group", "reaction_enthalpy_ev": -0.650, "gibbs_energy_of_reaction_ev": -0.129}
{"reaction": "CC(=O)NC1CCC(=O)C([N+](=O)[O-])C1 + C#N (hydrogen cyanide) ⇌ CC(=O)NC1CCC(O)(C#N)C([N+](=O)[O-])C1", "type": "addition of hydrogen cyanide to the carbonyl group", "reaction_enthalpy_ev": -0.658, "gibbs_energy_of_reaction_ev": -0.138}
{"reaction": "CC(=O)NC1CCC(=O)C(c2ccccc2)C1 + O (water) ⇌ CC(=O)O (acetic acid) + NC1CCC(=O)C(c2ccccc2)C1", "type": "hydrolysis of the C(=O)-N bond", "reaction_enthalpy_ev": 0.264, "gibbs_energy_of_reaction_ev": 0.191}
{"reaction": "CC(=O)NC1CCC(=O)CC1 + ClCl (chlorine) ⇌ CC(=O)NC1CCC(=O)C(Cl)C1 + Cl (hydrogen chloride)", "type": "chlorination of a saturated carbon", "reaction_enthalpy_ev": -1.226, "gibbs_energy_of_reaction_ev": -1.176}
{"reaction": "CC(=O)NC1CCCCC1=O + O (water) ⇌ CC(=O)O (acetic acid) + NC1CCCCC1=O", "type": "hydrolysis of the C(=O)-N bond", "reaction_enthalpy_ev": 0.314, "gibbs_energy_of_reaction_ev": 0.239}
{"reaction": "CC(=O)OC1CC(C#N)CCC1=O + O (water) ⇌ CC(=O)OC1CC(C(N)=O)CCC1=O", "type": "addition of water to the C≡N bond", "reaction_enthalpy_ev": -0.772, "gibbs_energy_of_reaction_ev": -0.303}
{"reaction": "CC(=O)OC1CC(C(=O)O)CCC1=O ⇌ CC(=O)OC1CCCCC1=O + O=C=O (carbon dioxide)", "type": "loss of carbon dioxide", "reaction_enthalpy_ev": -0.290, "gibbs_energy_of_reaction_ev": -0.769}
{"reaction": "CC(=O)OC1CC(C(C)=O)CCC1=O + CN (methylamine) ⇌ CN=C1CCC(C(C)=O)CC1OC(C)=O + O (water)", "type": "imine formation with methylamine", "reaction_enthalpy_ev": -0.038, "gibbs_energy_of_reaction_ev": -0.022}